Reaction thermochemistry, calculated (isolated molecules, 298.15 K, ±0.6 kcal/mol):

reaction: reaction enthalpy (kcal/mol)
CC(C)CCC(CO)C(=O)O + CO (methanol) ⇌ COC(=O)C(CO)CCC(C)C + O (water): -5.1
CC(C)CCC(CO)C(=O)O + ClCl (chlorine) ⇌ CC(C)(Cl)CCC(CO)C(=O)O + Cl (hydrogen chloride): -33.9
CC(C)CCC(CO)C(=O)O + CN (methylamine) ⇌ CNC(=O)C(CO)CCC(C)C + O (water): -7.4
CC(C)CCC(CO)C(=O)O + ClCl (chlorine) ⇌ CC(C)C(Cl)CC(CO)C(=O)O + Cl (hydrogen chloride): -30.1
ClN1CCNCC1 + ClCl (chlorine) ⇌ ClC1CNCCN1Cl + Cl (hydrogen chloride): -28.5
ClN1CCNCC1 + ClCl (chlorine) ⇌ ClC1CN(Cl)CCN1 + Cl (hydrogen chloride): -34.0
CCC(Cl)P(C)C + ClCl (chlorine) ⇌ CC(Cl)C(Cl)P(C)C + Cl (hydrogen chloride): -28.9
CCC(Cl)P(C)C + C (methane) ⇌ CC (ethane) + CC(Cl)P(C)C: 2.9
CCC(Cl)P(C)C ⇌ CC=CP(C)C + Cl (hydrogen chloride): 13.8
CCC(Cl)P(C)C + C (methane) ⇌ CCC (propane) + CP(C)CCl: 5.0
C#CCC1NC1C#CC + [H][H] (hydrogen) ⇌ C=CCC1NC1C#CC: -40.6
C#CCC1NC1C#CC + ClCl (chlorine) ⇌ C#CCC1NC1C#CCCl + Cl (hydrogen chloride): -23.9
C#CCC1NC1C#CC + [H][H] (hydrogen) ⇌ C#CCC1NC1C=CC: -38.8
C#CCC1NC1C#CC + ClCl (chlorine) ⇌ C#CC(Cl)C1NC1C#CC + Cl (hydrogen chloride): -26.2
COc1nscc1C#N + ClCl (chlorine) ⇌ N#Cc1csnc1OCCl + Cl (hydrogen chloride): -27.9
COc1nscc1C#N + O[N+](=O)[O-] (nitric acid) ⇌ COc1nsc([N+](=O)[O-])c1C#N + O (water): -18.6
COc1nscc1C#N + O (water) ⇌ COc1nscc1C(N)=O: -21.8
COc1nscc1C#N + C (methane) ⇌ C#N (hydrogen cyanide) + COc1nscc1C: 6.1
OCc1csc(C2CC2)n1 + O[N+](=O)[O-] (nitric acid) ⇌ O=[N+]([O-])c1sc(C2CC2)nc1CO + O (water): -25.2
OCc1csc(C2CC2)n1 + ClCl (chlorine) ⇌ OCc1csc(C2CC2Cl)n1 + Cl (hydrogen chloride): -27.7
OCc1csc(C2CC2)n1 ⇌ O=Cc1csc(C2CC2)n1 + [H][H] (hydrogen): 16.0
OCc1csc(C2CC2)n1 + [H][H] (hydrogen) ⇌ CCCc1nc(CO)cs1: -35.1
CC(=O)Nc1ccc(C#N)o1 + ClCl (chlorine) ⇌ CC(=O)Nc1cc(Cl)c(C#N)o1 + Cl (hydrogen chloride): -25.2
CC(=O)Nc1ccc(C#N)o1 + ClCl (chlorine) ⇌ CC(=O)Nc1oc(C#N)cc1Cl + Cl (hydrogen chloride): -21.5
CC(=O)Nc1ccc(C#N)o1 + O[N+](=O)[O-] (nitric acid) ⇌ CC(=O)Nc1cc([N+](=O)[O-])c(C#N)o1 + O (water): -21.9
CC(=O)Nc1ccc(C#N)o1 + ClCl (chlorine) ⇌ N#Cc1ccc(NC(=O)CCl)o1 + Cl (hydrogen chloride): -26.0
C=CC(B(O)O)S(C)=O + C=CC=C (1,3-butadiene) ⇌ CS(=O)C(B(O)O)C1CC=CCC1: -39.5
C=CC(B(O)O)S(C)=O + ClCl (chlorine) ⇌ C=CC(Cl)(B(O)O)S(C)=O + Cl (hydrogen chloride): -25.1
C=CC(B(O)O)S(C)=O + C (methane) ⇌ C=CC (propene) + CS(=O)CB(O)O: 2.2
C=CC(B(O)O)S(C)=O + Cl (hydrogen chloride) ⇌ CC(Cl)C(B(O)O)S(C)=O: -15.0